# Tautomers (calculated, gas phase, 298.15 K, ±0.3 to 0.9 kcal/mol)

tautomer A: tautomer B | ΔH (A to B) (kcal/mol) | ΔG (A to B) (kcal/mol)
CC(=O)NC1CCCC(Cc2ccccc2)C1: CC(O)=NC1CCCC(Cc2ccccc2)C1 | 13.7 | 14.3
CC(=O)NC1CCCC(Cc2ccccc2)C1: C=C(O)NC1CCCC(Cc2ccccc2)C1 | 24.9 | 25.9
CC(=O)CC#N: C=C(O)CC#N | 10.4 | 11.1
CC(=O)CC#N: CC(O)=CC#N | 2.7 | 3.4
NC(=O)CC(=O)C=CO: N=C(O)C=C(O)CC=O | 16.9 | 16.6
NC(=O)CC(=O)C=CO: NC(O)=CC(=O)CC=O | 6.8 | 6.2
NC(=O)CC(=O)C=CO: N=C(O)CC(=O)CC=O | 17.5 | 16.4
NC(=O)CC(=O)C=CO: NC(O)=CC(=O)C=CO | 11.7 | 12.4
O=C(CO)C1CC1: OCC(O)=C1CC1 | 25.8 | 25.3
O=C(CO)C1CC1: O=CC(O)C1CC1 | 7.2 | 7.4
O=C(CO)C1CC1: OC=C(O)C1CC1 | 12.9 | 12.9
COC1CC(C(C)C)CCC1=O: COC1CC(C(C)C)CC=C1O | 8.1 | 8.4
COC1CC(C(C)C)CCC1=O: COC1=C(O)CCC(C(C)C)C1 | 6.4 | 6.4
CCCC(COC(C)=O)N(C)C: C=C(O)OCC(CCC)N(C)C | 25.8 | 26.2
O=CC=COCC(=O)O: O=CC=COC=C(O)O | 23.8 | 23.2
CC(C)COC(=O)CC#N: CC(C)COC(O)=CC#N | 17.0 | 17.4
CN(C)CN=Cc1ccc(N)cc1: CN(C)CNC=C1C=CC(=N)C=C1 | 18.5 | 18.7
CC(C)c1cnc2cccc(F)c2c1NCc1ccccc1: CC(C)c1c[nH]c2cccc(F)c2c1=NCc1ccccc1 | 14.6 | 14.4
CN(C)CC#CC[N+](=O)[O-]: CN(C)CC#CC=[N+]([O-])O | 7.3 | 7.3
CN(c1ccc2ncccc2c1)c1c[nH]cn1: CN(c1ccc2ncccc2c1)c1cnc[nH]1 | 2.9 | 2.6